**Calculated conformers (isolated molecules, atoms numbered as in the SMILES, hydrogens last, ±0.004 eV)**

C[S@@](=O)/C=C\C=C/OC(F)(F)F

| conformer | shape | ΔE (eV) |
| --- | --- | --- |
| 1 | C1-S2-C4-C5 -120°; C4-C5-C6-C7 177°; C6-C7-O8-C9 -179°; C7-O8-C9-F10 -180° | 0.000 |
| 2 | C1-S2-C4-C5 -121°; C4-C5-C6-C7 179°; C6-C7-O8-C9 -170°; C7-O8-C9-F10 -179° | 0.001 |
| 3 | C1-S2-C4-C5 -122°; C4-C5-C6-C7 178°; C6-C7-O8-C9 167°; C7-O8-C9-F10 179° | 0.002 |
| 4 | C1-S2-C4-C5 116°; C4-C5-C6-C7 -177°; C6-C7-O8-C9 174°; C7-O8-C9-F10 180° | 0.032 |
| 5 | C1-S2-C4-C5 122°; C4-C5-C6-C7 -50°; C6-C7-O8-C9 180°; C7-O8-C9-F10 60° | 0.146 |

C=CC[C@@H](N)B(O)O

| conformer | shape | ΔE (eV) |
| --- | --- | --- |
| 1 | C1-C2-C3-C4 109°; C2-C3-C4-N5 -64°; C3-C4-N5-H15 -72°; C3-C4-B6-O7 -144°; C4-B6-O7-H17 2°; hydrogen bond O7-H···N5 2.15 Å | 0.000 |
| 2 | C1-C2-C3-C4 -112°; C2-C3-C4-N5 64°; C3-C4-N5-H15 -164°; C3-C4-B6-O7 78°; C4-B6-O7-H17 3°; hydrogen bond O8-H···N5 2.16 Å | 0.127 |
| 3 | C1-C2-C3-C4 -107°; C2-C3-C4-N5 -178°; C3-C4-N5-H15 -49°; C3-C4-B6-O7 82°; C4-B6-O7-H17 1°; hydrogen bond O8-H···N5 2.18 Å | 0.169 |
| 4 | C1-C2-C3-C4 121°; C2-C3-C4-N5 164°; C3-C4-N5-H15 61°; C3-C4-B6-O7 -146°; C4-B6-O7-H17 -178° | 0.179 |

O=C(c1nc(/C=N/O)sc1Cl)[C@@]12NCCC[C@H]1OCN2

| conformer | shape | ΔE (eV) |
| --- | --- | --- |
| 1 | O1-C2-C3-N4 131°; N4-C5-C6-N7 -180°; C6-N7-O8-H22 -180°; O1-C2-C12-N13 6° | 0.000 |
| 2 | O1-C2-C3-N4 -154°; N4-C5-C6-N7 180°; C6-N7-O8-H22 180°; O1-C2-C12-N13 -121°; hydrogen bond N20-H···N4 2.24 Å | 0.014 |
| 3 | O1-C2-C3-N4 -169°; N4-C5-C6-N7 179°; C6-N7-O8-H22 180°; O1-C2-C12-N13 -125° | 0.082 |
| 4 | O1-C2-C3-N4 157°; N4-C5-C6-N7 -3°; C6-N7-O8-H22 -179°; O1-C2-C12-N13 -123°; hydrogen bond N13-H···N4 2.12 Å | 0.109 |
| 5 | O1-C2-C3-N4 165°; N4-C5-C6-N7 179°; C6-N7-O8-H22 180°; O1-C2-C12-N13 -110°; C2 on C12 axial; N20 on C12 equatorial; O18 on C17 equatorial | 0.125 |

O=C(c1nc(/C=N\O)sc1Cl)[C@@]12NCCC[C@@H]1OCN2

| conformer | shape | ΔE (eV) |
| --- | --- | --- |
| 1 | O1-C2-C3-N4 158°; N4-C5-C6-N7 -180°; C6-N7-O8-H22 180°; O1-C2-C12-N13 122°; C2 on C12 equatorial; N20 on C12 axial; O18 on C17 equatorial; hydrogen bond N20-H···O1 2.08 Å | 0.000 |
| 2 | O1-C2-C3-N4 149°; N4-C5-C6-N7 179°; C6-N7-O8-H22 -180°; O1-C2-C12-N13 133°; hydrogen bond N20-H···O1 2.11 Å | 0.049 |
| 3 | O1-C2-C3-N4 172°; N4-C5-C6-N7 5°; C6-N7-O8-H22 0°; O1-C2-C12-N13 120°; C2 on C12 equatorial; N20 on C12 axial; O18 on C17 equatorial; hydrogen bond O8-H···N4 1.77 Å; hydrogen bond N20-H···O1 2.11 Å | 0.096 |

O=C(B(O)O)C(=O)c1ccco1

| conformer | shape | ΔE (eV) |
| --- | --- | --- |
| 1 | O1-C2-B3-O4 180°; C2-B3-O4-H13 0°; C2-B3-O5-H14 0°; O1-C2-C6-O7 180°; C2-C6-C8-C9 0°; hydrogen bond O4-H···O7 1.95 Å | 0.000 |
| 2 | O1-C2-B3-O4 172°; C2-B3-O4-H13 0°; C2-B3-O5-H14 180°; O1-C2-C6-O7 -168°; C2-C6-C8-C9 1°; hydrogen bond O4-H···O7 1.88 Å | 0.061 |
| 3 | O1-C2-B3-O4 -170°; C2-B3-O4-H13 178°; C2-B3-O5-H14 0°; O1-C2-C6-O7 -116°; C2-C6-C8-C9 -174° | 0.179 |
| 4 | O1-C2-B3-O4 86°; C2-B3-O4-H13 -179°; C2-B3-O5-H14 179°; O1-C2-C6-O7 -177°; C2-C6-C8-C9 0° | 0.321 |

COC(=O)[C@@]12CCC[C@]1(C(=O)O)SCN[C@@H]2C=O

| conformer | shape | ΔE (eV) |
| --- | --- | --- |
| 1 | C1-O2-C3-O4 4°; O2-C3-C5-C6 160°; C8-C9-C10-O11 171°; C9-C10-O12-H28 -176°; N15-C16-C17-O18 -141°; C3 on C5 equatorial; C6 on C5 axial; C8 on C9 equatorial; C10 on C9 axial; C17 on C16 equatorial | 0.000 |
| 2 | C1-O2-C3-O4 -5°; O2-C3-C5-C6 170°; C8-C9-C10-O11 9°; C9-C10-O12-H28 -179°; N15-C16-C17-O18 -14°; C3 on C5 equatorial; C6 on C5 axial; C8 on C9 equatorial; C10 on C9 axial; C17 on C16 equatorial | 0.030 |
| 3 | C1-O2-C3-O4 -1°; O2-C3-C5-C6 76°; C8-C9-C10-O11 158°; C9-C10-O12-H28 -177°; N15-C16-C17-O18 86°; C3 on C5 equatorial; C6 on C5 axial; C8 on C9 equatorial; C10 on C9 axial; C17 on C16 equatorial | 0.135 |
| 4 | C1-O2-C3-O4 -3°; O2-C3-C5-C6 132°; C8-C9-C10-O11 151°; C9-C10-O12-H28 -176°; N15-C16-C17-O18 23°; C3 on C5 equatorial; C6 on C5 axial; C8 on C9 equatorial; C10 on C9 axial; C17 on C16 equatorial | 0.137 |
| 5 | C1-O2-C3-O4 2°; O2-C3-C5-C6 -24°; C8-C9-C10-O11 176°; C9-C10-O12-H28 -178°; N15-C16-C17-O18 16°; C3 on C5 equatorial; C6 on C5 axial; C8 on C9 equatorial; C10 on C9 axial; C17 on C16 equatorial | 0.155 |